## Bonds broken and formed, computed (isolated molecules, 298.15 K, bond dissociation enthalpies in kJ/mol, from a machine-learned potential, ±2 kJ/mol)

CNC(=O)COC + hydrogen chloride, Cl -> COCCl + CNC=O; broken C-C in CNC(=O)COC 357, Cl-H in hydrogen chloride, Cl 431; formed C-Cl in COCCl 349, C-H in CNC=O 394; ΔH 788 - 743 = 45 kJ/mol

CNC(=O)CON=O + water, O -> O=NOCC(=O)O + methylamine, CN; broken C-N in CNC(=O)CON=O 417, O-H in water, O 496; formed C-O in O=NOCC(=O)O 456, N-H in methylamine, CN 416; ΔH 913 - 872 = 41 kJ/mol